Geometry, computed (isolated molecules, Å, at the energy minimum)

15
C5H7F3
H -2.1701 -1.2572 -0.2301
H 0.7362 1.0713 2.1119
H -0.1941 0.7964 -1.3197
C 0.5821 -0.9515 -0.3138
C -1.8115 -0.2629 -0.4931
F -2.7254 0.3095 -1.3195
H -0.5509 -0.7321 -2.1151
C -0.4513 -0.2480 -1.1449
H 0.7314 -2.0039 -0.5205
H 0.6458 1.6478 0.4432
F -1.7887 0.4829 0.6463
F 2.4860 1.5395 1.2501
H 2.0102 -1.0081 1.2088
C 1.2032 1.0145 1.1285
C 1.2971 -0.3984 0.6678

Structure: FC/C=C\CC(F)F

37
C13H21N3
C -0.4409 -3.0262 0.0110
C 0.9129 -3.4067 0.5998
C 1.7445 -1.2453 -2.0952
N -1.0070 3.6241 1.4484
C -2.8370 4.3595 0.4127
H 3.1794 -2.7889 -1.8649
H 2.4064 -0.4785 -1.6806
H 0.8126 -0.2635 0.1448
H 1.9390 -1.2648 -3.1700
C 0.1383 3.5525 2.3311
H 1.0643 3.5536 1.7615
H -0.3962 -1.5047 -2.3301
C -0.0814 -0.4895 -0.4391
H 1.5486 -3.3933 -1.9514
N -0.5695 1.5358 0.4423
H -0.4460 -3.2466 -1.0581
H 0.1690 0.1402 -2.4591
H -3.0119 2.5621 -0.9100
C -1.8968 4.6500 1.3849
H -1.1937 -3.6856 0.4482
H 3.0200 -3.2490 0.3507
C -2.5029 3.1068 -0.1354
H 0.1142 4.4210 2.9828
H -3.6679 4.9855 0.1391
C 2.1395 -2.6985 0.0155
H 2.2409 -1.6999 0.4420
C 2.1623 -2.5993 -1.5173
C 0.3002 -0.7847 -1.8944
H 0.8929 -3.2495 1.6816
H 0.0988 2.6483 2.9321
H 1.0419 -4.4819 0.4505
H -0.9520 -1.3776 1.3055
C -0.9043 -1.5923 0.2345
N -0.9348 0.7067 -0.4216
C -1.3637 2.6738 0.5242
H -1.9244 -1.4970 -0.1476
H -1.7953 5.5038 2.0317

Structure: Cn1cccc1/N=N/C1CCCCCCC1

19
C6H9ClO3
H 0.5550 -0.6897 1.6873
H -0.5092 1.3027 0.4566
H -3.6233 -1.2100 0.6314
H -3.1867 -0.7407 -1.0336
Cl 2.3362 2.3153 -0.1260
H 3.1854 0.3944 -1.1746
H -3.4936 0.5093 0.1576
H 3.6218 0.4734 0.5571
C -1.6288 -0.4963 0.3816
H 2.0164 -1.3440 -0.0201
C 2.8271 0.5970 -0.1709
C -3.0834 -0.4918 0.0233
O 1.3224 -0.1265 1.5093
H -1.2761 1.0083 -1.1274
C -0.7551 0.5473 -0.2925
C 1.6720 -0.3200 0.1681
O 0.6556 -0.3637 -1.9817
C 0.5276 -0.0699 -0.8173
O -1.1632 -1.2952 1.1717

Structure: CC(=O)CC(=O)[C@H](O)CCl

19
C6H10BrClO
C -1.4015 -0.7357 -0.1004
C -2.5298 -0.2914 -0.9875
H 2.5918 -0.6985 0.8530
H 3.0420 0.4115 -1.1565
O -1.0552 -1.8940 -0.0178
H -0.6241 1.2538 0.1069
H -3.2311 0.3304 -0.4306
C -0.7275 0.3539 0.7119
H 0.4543 -0.9368 1.9480
H 2.1081 1.6175 -0.2592
Br 1.2517 1.3341 2.4758
H -3.0386 -1.1546 -1.4040
H -2.1197 0.3203 -1.7917
C 0.6040 -0.0901 1.2856
C 2.0771 0.6304 -0.7118
H 1.3798 -1.3442 -0.2445
H -1.4078 0.6074 1.5293
C 1.6949 -0.4446 0.2858
Cl 0.9318 0.7308 -2.0924

Structure: CC(=O)C[C@H](Br)CCCl